# Computed effects of one substituent (gas phase, 298.15 K, machine-learned potential, ±0.02 eV)

## Bond dissociation enthalpy

substituent: molecule, product, bond dissociation enthalpy (eV)
4-nitrophenyl: O=[N+]([O-])c1ccc(CBC2CCC2)cc1, [CH2]c1ccc([N+](=O)[O-])cc1 + [BH]C1CCC1, 3.979
4-pyridyl: B(Cc1ccncc1)C1CCC1, [BH]C1CCC1 + [CH2]c1ccncc1, 4.039
cyclobutyl: B(CC1CCC1)C1CCC1, [BH]C1CCC1 + [CH2]C1CCC1, 4.390
carbamoyl: NC(=O)CBC1CCC1, [CH2]C(N)=O + [BH]C1CCC1, 4.391
hydroxy: OCBC1CCC1, [CH2]O + [BH]C1CCC1, 4.195

substituent: molecule, product, bond dissociation enthalpy (eV)
acetyl: CO[SiH2]CC(C)=O, CO[SiH]CC(C)=O + [H], 4.035
hydroxy: CO[SiH2]CO, CO[SiH]CO + [H], 4.031
H: CO[SiH2]C, CO[SiH]C + [H], 4.066
phenyl: CO[SiH2]Cc1ccccc1, CO[SiH]Cc1ccccc1 + [H], 4.053
ethynyl: C#CC[SiH2]OC, C#CC[SiH]OC + [H], 4.070

## Deprotonation enthalpy

substituent: molecule, product, deprotonation enthalpy (eV)
acetamido: CC(=O)NC(=O)CCl, CC(=O)NC(=O)[CH-]Cl, 15.223
carboxy: O=C(O)C(=O)CCl, O=C(O)C(=O)[CH-]Cl, 14.294
allyl: C=CCC(=O)CCl, C=CCC(=O)[CH-]Cl, 15.398
2-oxopropyl: CC(=O)CC(=O)CCl, CC(=O)CC(=O)[CH-]Cl, 15.084
2-thienyl: O=C(CCl)c1cccs1, O=C([CH-]Cl)c1cccs1, 15.175